# Conformers (calculated, gas phase, atoms numbered as in the SMILES, hydrogens last, ±0.4 kJ/mol)

## NC(=O)c1ccc2cc(C(=O)O)oc2c1

| conformer | shape | energy above the lowest (kJ/mol) |
| --- | --- | --- |
| 1 | H16-N1-C2-O3 -159°; N1-C2-C4-C5 -162°; C8-C9-C10-O11 180°; C9-C10-O12-H21 -180° | 0.0 |
| 2 | H16-N1-C2-O3 -9°; N1-C2-C4-C5 21°; C8-C9-C10-O11 0°; C9-C10-O12-H21 180° | 0.0 |
| 3 | H16-N1-C2-O3 9°; N1-C2-C4-C5 161°; C8-C9-C10-O11 0°; C9-C10-O12-H21 -180° | 0.1 |
| 4 | H16-N1-C2-O3 10°; N1-C2-C4-C5 -22°; C8-C9-C10-O11 180°; C9-C10-O12-H21 -180° | 0.8 |
| 5 | H16-N1-C2-O3 9°; N1-C2-C4-C5 -20°; C8-C9-C10-O11 1°; C9-C10-O12-H21 0° | 6.4 |

## NC(=O)c1ccc2cc(CO)oc2c1

| conformer | shape | energy above the lowest (kJ/mol) |
| --- | --- | --- |
| 1 | H15-N1-C2-O3 -158°; N1-C2-C4-C5 20°; C8-C9-C10-O11 -113°; C9-C10-O11-H22 -60° | 0.0 |
| 2 | H15-N1-C2-O3 157°; N1-C2-C4-C5 161°; C8-C9-C10-O11 -115°; C9-C10-O11-H22 -59° | 1.2 |
| 3 | H15-N1-C2-O3 -158°; N1-C2-C4-C5 -161°; C8-C9-C10-O11 -113°; C9-C10-O11-H22 -59° | 1.3 |
| 4 | H15-N1-C2-O3 -159°; N1-C2-C4-C5 19°; C8-C9-C10-O11 -3°; C9-C10-O11-H22 177° | 4.2 |
| 5 | H15-N1-C2-O3 -157°; N1-C2-C4-C5 -161°; C8-C9-C10-O11 4°; C9-C10-O11-H22 -178° | 5.4 |

## NC(=O)c1ccc2cc(Cl)oc2c1

| conformer | shape | energy above the lowest (kJ/mol) |
| --- | --- | --- |
| 1 | H14-N1-C2-O3 -158°; N1-C2-C4-C5 19° | 0.0 |
| 2 | H14-N1-C2-O3 -158°; N1-C2-C4-C5 -162° | 0.5 |

## NC(=O)c1ccc2cc(F)oc2c1

| conformer | shape | energy above the lowest (kJ/mol) |
| --- | --- | --- |
| 1 | H14-N1-C2-O3 -158°; N1-C2-C4-C5 20° | 0.0 |
| 2 | H14-N1-C2-O3 157°; N1-C2-C4-C5 162° | 0.8 |

## NCc1cc2ccc(C(=O)O)cc2o1

| conformer | shape | energy above the lowest (kJ/mol) |
| --- | --- | --- |
| 1 | H15-N1-C2-C3 57°; N1-C2-C3-C4 -114°; C7-C8-C9-O10 1°; C8-C9-O11-H22 -180° | 0.0 |
| 2 | H15-N1-C2-C3 -57°; N1-C2-C3-C4 113°; C7-C8-C9-O10 179°; C8-C9-O11-H22 180° | 0.2 |
| 3 | H15-N1-C2-C3 -170°; N1-C2-C3-C4 11°; C7-C8-C9-O10 -1°; C8-C9-O11-H22 180° | 2.4 |
| 4 | H15-N1-C2-C3 -71°; N1-C2-C3-C4 -14°; C7-C8-C9-O10 179°; C8-C9-O11-H22 180° | 2.5 |
| 5 | H15-N1-C2-C3 -179°; N1-C2-C3-C4 -70°; C7-C8-C9-O10 0°; C8-C9-O11-H22 180° | 9.7 |

## NCc1cc2ccc(C=O)cc2o1

| conformer | shape | energy above the lowest (kJ/mol) |
| --- | --- | --- |
| 1 | H14-N1-C2-C3 59°; N1-C2-C3-C4 114°; C7-C8-C9-O10 -180° | 0.0 |
| 2 | H14-N1-C2-C3 -169°; N1-C2-C3-C4 11°; C7-C8-C9-O10 -180° | 2.1 |
| 3 | H14-N1-C2-C3 -170°; N1-C2-C3-C4 12°; C7-C8-C9-O10 0° | 2.5 |
| 4 | H14-N1-C2-C3 -60°; N1-C2-C3-C4 -117°; C7-C8-C9-O10 1° | 5.3 |